## Computed bond strengths (isolated molecules, 298.15 K, ±0.5 kcal/mol)

### O=C(C=Cc1ccco1)COc1ccccc1

bond: radicals formed; bond dissociation enthalpy (kcal/mol)
- C-O: [CH2]C(=O)C=Cc1ccco1 + [O]c1ccccc1; 59.3
- C-C: O=[C]C=Cc1ccco1 + [CH2]Oc1ccccc1; 80.3
- C-H: O=C([CH]Oc1ccccc1)C=Cc1ccco1 + [H]; 86.1
- C-C: O=[C]COc1ccccc1 + [CH]=Cc1ccco1; 100.8
- C-O: [O]CC(=O)C=Cc1ccco1 + [c]1ccccc1; 101.3
- C-H: O=C(C=[C]c1ccco1)COc1ccccc1 + [H]; 108.0
- C-H: O=C([C]=Cc1ccco1)COc1ccccc1 + [H]; 111.7
- C-H: O=C(C=Cc1ccco1)COc1c[c]ccc1 + [H]; 112.6
- C-H: O=C(C=Cc1ccco1)COc1[c]cccc1 + [H]; 112.7
- C-H: O=C(C=Cc1ccco1)COc1cc[c]cc1 + [H]; 113.7
- C-H: O=C(C=Cc1cc[c]o1)COc1ccccc1 + [H]; 119.8
- C-H: O=C(C=Cc1c[c]co1)COc1ccccc1 + [H]; 120.2
- C-H: O=C(C=Cc1[c]cco1)COc1ccccc1 + [H]; 120.2
- C-C: [CH]=CC(=O)COc1ccccc1 + [c]1ccco1; 129.0

### O=C(O)CC(=O)C=CBr

- C-C: [CH2]C(=O)O + O=[C]C=CBr; 77.9
- C-Br: [CH]=CC(=O)CC(=O)O + [Br]; 79.5
- C-C: O=[C]O + [CH2]C(=O)C=CBr; 84.1
- C-H: O=C(O)[CH]C(=O)C=CBr + [H]; 90.8
- C-C: O=[C]CC(=O)O + [CH]=CBr; 95.1
- C-H: O=C(O)CC(=O)C=[C]Br + [H]; 108.0
- C-O: O=[C]CC(=O)C=CBr + [OH]; 109.2
- C-H: O=C(O)CC(=O)[C]=CBr + [H]; 109.5
- O-H: [O]C(=O)CC(=O)C=CBr + [H]; 110.8

### O=C(O)CC(=O)C=CCF

- C-C: [CH2]C(=O)O + O=[C]C=CCF; 78.5
- C-H: O=C(O)CC(=O)C=C[CH]F + [H]; 81.5
- C-C: O=[C]O + [CH2]C(=O)C=CCF; 84.8
- C-H: O=C(O)[CH]C(=O)C=CCF + [H]; 90.8
- C-F: [CH2]C=CC(=O)CC(=O)O + [F]; 94.5
- C-C: O=[C]CC(=O)O + [CH]=CCF; 98.4
- C-C: [CH]=CC(=O)CC(=O)O + [CH2]F; 103.2
- C-O: O=[C]CC(=O)C=CCF + [OH]; 109.7
- C-H: O=C(O)CC(=O)C=[C]CF + [H]; 110.6
- C-H: O=C(O)CC(=O)[C]=CCF + [H]; 111.0
- O-H: [O]C(=O)CC(=O)C=CCF + [H]; 111.2

### O=C(O)CC(=O)C=CCO

- C-H: O=C(O)CC(=O)C=C[CH]O + [H]; 68.9
- C-O: [CH2]C=CC(=O)CC(=O)O + [OH]; 77.2
- C-C: [CH2]C(=O)O + O=[C]C=CCO; 78.8
- C-C: O=[C]O + [CH2]C(=O)C=CCO; 86.0
- C-H: O=C(O)[CH]C(=O)C=CCO + [H]; 92.1
- C-C: O=[C]CC(=O)O + [CH]=CCO; 98.7
- C-C: [CH]=CC(=O)CC(=O)O + [CH2]O; 99.3
- O-H: [O]CC=CC(=O)CC(=O)O + [H]; 106.2
- C-H: O=C(O)CC(=O)C=[C]CO + [H]; 108.4
- C-O: O=[C]CC(=O)C=CCO + [OH]; 109.9
- C-H: O=C(O)CC(=O)[C]=CCO + [H]; 110.6
- O-H: [O]C(=O)CC(=O)C=CCO + [H]; 111.4